## Reaction energies (calculated, gas phase, 298.15 K, ±0.8 kcal/mol)

| reaction | type | heat of reaction (kcal/mol) | ΔG (kcal/mol) | log10 K |
| --- | --- | --- | --- | --- |
| COC(=O)C1CCN(C(C)(C)C)C1 + chlorine, ClCl ⇌ COC(=O)C1CN(C(C)(C)C)CC1Cl + hydrogen chloride, Cl | chlorination of a saturated carbon | -29.8 | -29.2 | 21.4 |